Bond lengths and angles (calculated, gas phase, atoms numbered as in the SMILES, hydrogens last)

C=C[C@@H](O/C=C/c1ccc(F)cc1)SC

bond: length (Å)
C1=C2: 1.331
C2-C3: 1.493
C3-O4: 1.412
O4-C5: 1.363
C5=C6: 1.335
C6-C7: 1.465
C7:C8: 1.398
C8:C9: 1.390
C9:C10: 1.381
C10-F11: 1.344
C10:C12: 1.384
C12:C13: 1.388
C3-S14: 1.824
S14-C15: 1.801
C13:C7: 1.400

angle: value (degrees)
C1-C2-C3: 124.8
C2-C3-O4: 109.0
C2-C3-S14: 111.0
O4-C3-S14: 112.9
C3-O4-C5: 115.2
O4-C5-C6: 120.6
C5-C6-C7: 124.1
C6-C7-C8: 119.2
C6-C7-C13: 122.7
C8-C7-C13: 118.1
C7-C8-C9: 121.5
C8-C9-C10: 118.4
C9-C10-F11: 119.0
C9-C10-C12: 122.0

[N-]=[N+]=Cc1ccc(C(F)(F)F)cc1

bond: length (Å)
N1=N2: 1.137
N2=C3: 1.303
C3-C4: 1.449
C4:C5: 1.400
C5:C6: 1.386
C6:C7: 1.391
C7-C8: 1.496
C8-F9: 1.343
C8-F10: 1.338
C8-F11: 1.338
C7:C12: 1.391
C12:C13: 1.385
C13:C4: 1.400

angle: value (degrees)
N1-N2-C3: 177.7
N2-C3-C4: 120.0
C3-C4-C5: 122.4
C3-C4-C13: 118.9
C5-C4-C13: 118.7
C4-C5-C6: 120.5
C5-C6-C7: 120.1
C6-C7-C8: 120.1
C6-C7-C12: 119.9
C8-C7-C12: 120.0
C7-C8-F9: 111.8
C7-C8-F10: 112.0
C7-C8-F11: 112.0
F9-C8-F10: 106.6

NC[C@@H]1CC[C@@H](c2ccc(C(F)(F)F)cc2)C1

bond: length (Å)
N1-C2: 1.461
C2-C3: 1.515
C3-C4: 1.528
C4-C5: 1.525
C5-C6: 1.548
C6-C7: 1.505
C7:C8: 1.398
C8:C9: 1.386
C9:C10: 1.392
C10-C11: 1.498
C11-F12: 1.338
C11-F13: 1.343
C11-F14: 1.338
C10:C15: 1.388
C15:C16: 1.391
C6-C17: 1.554
C17-C3: 1.532
C16:C7: 1.393

angle: value (degrees)
N1-C2-C3: 110.7
C2-C3-C4: 114.9
C2-C3-C17: 113.4
C4-C3-C17: 102.8
C3-C4-C5: 102.6
C4-C5-C6: 104.7
C5-C6-C7: 112.6
C5-C6-C17: 104.6
C7-C6-C17: 114.2
C6-C7-C8: 120.6
C6-C7-C16: 121.0
C8-C7-C16: 118.3
C7-C8-C9: 121.1
C8-C9-C10: 119.7

NC[C@@H]1CC[C@H](c2ccc(C(F)(F)F)cc2)C1

bond: length (Å)
N1-C2: 1.462
C2-C3: 1.515
C3-C4: 1.528
C4-C5: 1.537
C5-C6: 1.556
C6-C7: 1.504
C7:C8: 1.393
C8:C9: 1.391
C9:C10: 1.388
C10-C11: 1.498
C11-F12: 1.337
C11-F13: 1.343
C11-F14: 1.339
C10:C15: 1.393
C15:C16: 1.386
C6-C17: 1.540
C17-C3: 1.527
C16:C7: 1.398

angle: value (degrees)
N1-C2-C3: 110.8
C2-C3-C4: 113.8
C2-C3-C17: 114.3
C4-C3-C17: 101.7
C3-C4-C5: 104.7
C4-C5-C6: 106.0
C5-C6-C7: 114.9
C5-C6-C17: 104.5
C7-C6-C17: 113.2
C6-C7-C8: 120.8
C6-C7-C16: 120.8
C8-C7-C16: 118.3
C7-C8-C9: 121.2
C8-C9-C10: 119.6

C(=C/c1cccs1)/OCc1ccncc1

bond: length (Å)
C1=C2: 1.338
C2-C3: 1.448
C3:C4: 1.376
C4:C5: 1.417
C5:C6: 1.366
C6:S7: 1.712
C1-O8: 1.361
O8-C9: 1.418
C9-C10: 1.506
C10:C11: 1.390
C11:C12: 1.390
C12:N13: 1.335
N13:C14: 1.335
C14:C15: 1.389
S7:C3: 1.730
C15:C10: 1.391

angle: value (degrees)
C2-C1-O8: 121.6
C1-C2-C3: 127.0
C2-C3-C4: 125.4
C2-C3-S7: 124.3
C4-C3-S7: 110.3
C3-C4-C5: 113.4
C4-C5-C6: 112.2
C5-C6-S7: 112.0
C6-S7-C3: 92.1
C1-O8-C9: 114.1
O8-C9-C10: 112.7
C9-C10-C11: 121.5
C9-C10-C15: 120.6
C11-C10-C15: 117.8